Reaction enthalpies from bond strengths, computed (gas phase, 298.15 K, bond dissociation enthalpies in kcal/mol, from a machine-learned potential, ±0.6 kcal/mol)

Nc1ccc(CCC(Cl)OC(F)(F)F)cc1 + hydrogen chloride, Cl → Nc1ccc(CCl)cc1 + CC(Cl)OC(F)(F)F: ΔH 7.5 kcal/mol
  broken: C-C in Nc1ccc(CCC(Cl)OC(F)(F)F)cc1 79.3, Cl-H in hydrogen chloride, Cl 103.0
  formed: C-Cl in Nc1ccc(CCl)cc1 71.4, C-H in CC(Cl)OC(F)(F)F 103.4